Calculated enthalpies of homolysis (isolated molecules, 298.15 K, some bonds left out, machine-learned potential, ±0.02 eV):

**NC(F)C(=O)OCc1ccccc1**

bond: radicals formed; enthalpy of homolysis (eV)
C-N: [NH2] + O=C([CH]F)OCc1ccccc1; 3.845
C-F: N[CH]C(=O)OCc1ccccc1 + [F]; 4.242
C-C: N[CH]F + O=[C]OCc1ccccc1; 3.883
C-O: NC(F)[C]=O + [O]Cc1ccccc1; 4.360
C-O: NC(F)C([O])=O + [CH2]c1ccccc1; 3.436
C-C: [CH2]OC(=O)C(N)F + [c]1ccccc1; 4.438
N-H: [NH]C(F)C(=O)OCc1ccccc1 + [H]; 4.596
C-H: N[C](F)C(=O)OCc1ccccc1 + [H]; 3.856
C-H: NC(F)C(=O)O[CH]c1ccccc1 + [H]; 3.792
C-H: NC(F)C(=O)OCc1[c]cccc1 + [H]; 4.893
C-H: NC(F)C(=O)OCc1c[c]ccc1 + [H]; 4.889
C-H: NC(F)C(=O)OCc1cc[c]cc1 + [H]; 4.893

**CC(C)(N)C#N**

C-C: [CH3] + C[C](N)C#N; 3.242
C-N: C[C](C)C#N + [NH2]; 3.360
C-C: C[C](C)N + [C]#N; 4.867
C-H: [CH2]C(C)(N)C#N + [H]; 4.499
N-H: CC(C)([NH])C#N + [H]; 4.481

**CCCNC(=O)C(N)OC**

C-C: [CH3] + [CH2]CNC(=O)C(N)OC; 3.920
C-C: [CH2]C + [CH2]NC(=O)C(N)OC; 3.575
C-N: [CH2]CC + COC(N)C([NH])=O; 4.301
C-N: CCC[NH] + COC(N)[C]=O; 4.307
C-C: CCCN[C]=O + CO[CH]N; 3.631
C-N: CCCNC(=O)[CH]OC + [NH2]; 3.517
C-O: CCCNC(=O)[CH]N + C[O]; 3.385
C-H: [CH2]CCNC(=O)C(N)OC + [H]; 4.398
C-H: C[CH]CNC(=O)C(N)OC + [H]; 4.319
C-H: CC[CH]NC(=O)C(N)OC + [H]; 4.043
N-H: CCC[N]C(=O)C(N)OC + [H]; 4.756
C-H: CCCNC(=O)[C](N)OC + [H]; 3.683
N-H: CCCNC(=O)C([NH])OC + [H]; 4.340
C-H: [CH2]OC(N)C(=O)NCCC + [H]; 4.206

**C=C(C)C(C)N=O**

C-C: C=[C]C(C)N=O + [CH3]; 4.243
C-C: C=[C]C + C[CH]N=O; 2.909
C-C: C=C(C)[CH]N=O + [CH3]; 2.404
C-N: C=C(C)[CH]C + [N]=O; 1.163
C-H: [CH]=C(C)C(C)N=O + [H]; 4.855
C-H: [CH2]C(=C)C(C)N=O + [H]; 3.845
C-H: C=C(C)[C](C)N=O + [H]; 2.805

**O=c1cc(O)oc2ccccc12**

C-O: O=c1c[c]oc2ccccc12 + [OH]; 5.062
C-H: O=c1[c]c(O)oc2ccccc12 + [H]; 5.114
O-H: [O]c1cc(=O)c2ccccc2o1 + [H]; 3.579
C-H: O=c1cc(O)oc2[c]cccc12 + [H]; 4.989
C-H: O=c1cc(O)oc2c[c]ccc12 + [H]; 4.911
C-H: O=c1cc(O)oc2cc[c]cc12 + [H]; 4.926
C-H: O=c1cc(O)oc2ccc[c]c12 + [H]; 5.014

**CC(=O)CCC(N)CCl**

C-C: [CH3] + NC(CCl)CC[C]=O; 3.691
C-C: C[C]=O + [CH2]CC(N)CCl; 3.627
C-C: [CH2]C(C)=O + [CH2]C(N)CCl; 3.654
C-C: [CH2]CC(C)=O + N[CH]CCl; 3.486
C-N: CC(=O)CC[CH]CCl + [NH2]; 3.680
C-C: CC(=O)CC[CH]N + [CH2]Cl; 3.533
C-Cl: [CH2]C(N)CCC(C)=O + [Cl]; 3.669
C-H: [CH2]C(=O)CCC(N)CCl + [H]; 4.140
C-H: CC(=O)[CH]CC(N)CCl + [H]; 3.967
C-H: CC(=O)C[CH]C(N)CCl + [H]; 4.299
C-H: CC(=O)CC[C](N)CCl + [H]; 3.683
N-H: CC(=O)CCC([NH])CCl + [H]; 4.332
C-H: CC(=O)CCC(N)[CH]Cl + [H]; 4.195

**FN1CCOC(Cl)C1**

F-N: [F] + ClC1C[N]CCO1; 3.055
C-Cl: FN1C[CH]OCC1 + [Cl]; 3.599
C-H: FN1C[CH]OC(Cl)C1 + [H]; 4.304
C-H: FN1CCO[C](Cl)C1 + [H]; 4.189

**NC(=O)C1CCN(Cl)C1**

C-N: [NH2] + O=[C]C1CCN(Cl)C1; 4.365
C-C: N[C]=O + ClN1C[CH]CC1; 3.737
Cl-N: NC(=O)C1CC[N]C1 + [Cl]; 2.453
N-H: [NH]C(=O)C1CCN(Cl)C1 + [H]; 4.912
C-H: NC(=O)[C]1CCN(Cl)C1 + [H]; 4.031
C-H: NC(=O)C1[CH]CN(Cl)C1 + [H]; 4.248